Calculated isomers (gas phase, 298.15 K)

C7H14NP (±0.8 kJ/mol):

isomer,ΔH relative to the lowest isomer listed (kJ/mol)
C=CC[C@H]1N[C@H]1P(C)C,6.1
C=CC[C@H]1N[C@@H]1P(C)C,0.0

C8H9ClO2 (±2 kJ/mol):

isomer,ΔH relative to the lowest isomer listed (kJ/mol)
CC#C/C=C/C(=O)OCCCl,97.7
COC(=O)/C=C/C=C/C=C\Cl,35.2
CC(=O)O/C=C/C=C/C=C\Cl,30.3
O/C(=C\c1ccco1)CCCl,2.5
O=C(O)C/C=C/C=C/C=C\Cl,0.0

C7H13Cl2NOS (±0.9 kJ/mol):

isomer,ΔH relative to the lowest isomer listed (kJ/mol)
NC[C@H]1CSC[C@@H](Cl)C[C@]1(O)Cl,4.1
NC[C@H]1CSC[C@H](Cl)C[C@]1(O)Cl,1.5
NC[C@H]1CSC[C@H](Cl)C[C@@]1(O)Cl,0.6
NC[C@H]1CSC[C@@H](Cl)C[C@@]1(O)Cl,0.0

C9H8F2S (±2 kJ/mol):

isomer,ΔH relative to the lowest isomer listed (kJ/mol)
FC(F)CC=C=Cc1cccs1,178.6
C=C(/C=C/C(F)F)c1cccs1,133.1
FCC(=S)Cc1ccc(F)cc1,98.0
FC(F)c1ccc2c(c1)SCC2,0.0

C9H13F3O2S (±1 kJ/mol):

isomer,ΔH relative to the lowest isomer listed (kJ/mol)
C=C[C@H]1C[C@@H](OC)[C@]1(OC(F)(F)F)SC,9.7
C=C[C@H]1C[C@H](OC)[C@@]1(OC(F)(F)F)SC,6.7
C=C[C@H]1C[C@H](OC)[C@]1(OC(F)(F)F)SC,2.0
C=C[C@H]1C[C@@H](OC)[C@@]1(OC(F)(F)F)SC,0.0

C13H20O2Si (±3 kJ/mol):

isomer,ΔH relative to the lowest isomer listed (kJ/mol)
C=C[C@H](OC/C=C/c1ccco1)[Si](C)(C)C,303.6
COc1ccc(CO/C=C/[Si](C)(C)C)cc1,206.9
COc1ccc(/C=C/[C@H](O)[Si](C)(C)C)cc1,188.0
C[Si](C)(C)[C@H](O)CC(=O)Cc1ccccc1,103.0
Cc1ccc(CC(=O)[C@H](O)[Si](C)(C)C)cc1,79.3
Cc1ccc([C@H](C[Si](C)(C)C)C(=O)O)cc1,0.0

C8H7NO3S3 (±1 kJ/mol):

isomer,ΔH relative to the lowest isomer listed (kJ/mol)
O=C(O)[C@H]1SCSc2c(/C=N\O)csc21,1.1
O=C(O)[C@H]1SCSc2c(/C=N/O)csc21,0.0

C15H19N7O (±1.4 kJ/mol):

isomer,ΔH relative to the lowest isomer listed (kJ/mol)
C=C[C@H]1C[C@@](/C=C(/C#N)c2ncc(C(N)=O)nn2)(CN(C)C)N1,14.6
C=C[C@H]1C[C@](/C=C(/C#N)c2ncc(C(N)=O)nn2)(CN(C)C)N1,8.7
C=C[C@H]1C[C@@](/C=C(\C#N)c2ncc(C(N)=O)nn2)(CN(C)C)N1,1.0
C=C[C@H]1C[C@](/C=C(\C#N)c2ncc(C(N)=O)nn2)(CN(C)C)N1,0.0